**Computed bond strengths (isolated molecules, 298.15 K, from a machine-learned potential, ±0.6 kcal/mol)**

C#CCC=CC(=C)Cc1ccccc1:

| bond | radicals formed | bond dissociation enthalpy (kcal/mol) |
| --- | --- | --- |
| C-H | C#C[CH]C=CC(=C)Cc1ccccc1 + hydrogen atom ([H]) | 75.3 |
| C-C | C#CCC=C[C]=C + benzyl radical ([CH2]c1ccccc1) | 80.1 |
| C-H | C#CCC=CC(=C)[CH]c1ccccc1 + hydrogen atom ([H]) | 84.5 |
| C-C | C#C[CH2] + [CH]=CC(=C)Cc1ccccc1 | 89.8 |
| C-C | C#CCC=CC([CH2])=C + phenyl radical ([c]1ccccc1) | 91.7 |
| C-H | C#CCC=[C]C(=C)Cc1ccccc1 + hydrogen atom ([H]) | 103.3 |
| C-C | [C]#C + [CH2]C=CC(=C)Cc1ccccc1 | 105.7 |
| C-H | C#CC[C]=CC(=C)Cc1ccccc1 + hydrogen atom ([H]) | 109.5 |
| C-H | C#CCC=CC(=C)Cc1[c]cccc1 + hydrogen atom ([H]) | 112.4 |
| C-H | C#CCC=CC(=C)Cc1c[c]ccc1 + hydrogen atom ([H]) | 112.4 |
| C-H | [CH]=C(C=CCC#C)Cc1ccccc1 + hydrogen atom ([H]) | 112.7 |
| C-H | C#CCC=CC(=C)Cc1cc[c]cc1 + hydrogen atom ([H]) | 112.9 |
| C-C | [CH]=CCC#C + C=[C]Cc1ccccc1 | 114.8 |
| C-H | [C]#CCC=CC(=C)Cc1ccccc1 + hydrogen atom ([H]) | 133.3 |

CC(C)c1cc(CN)cc(-c2ccccc2)c1:

| bond | radicals formed | bond dissociation enthalpy (kcal/mol) |
| --- | --- | --- |
| C-N | [CH2]c1cc(-c2ccccc2)cc(C(C)C)c1 + amino radical ([NH2]) | 73.1 |
| C-C | methyl radical ([CH3]) + C[CH]c1cc(CN)cc(-c2ccccc2)c1 | 76.7 |
| C-H | CC(C)c1cc([CH]N)cc(-c2ccccc2)c1 + hydrogen atom ([H]) | 80.2 |
| C-H | C[C](C)c1cc(CN)cc(-c2ccccc2)c1 + hydrogen atom ([H]) | 87.0 |
| C-C | CC(C)c1c[c]cc(-c2ccccc2)c1 + [CH2]N | 95.1 |
| N-H | CC(C)c1cc(C[NH])cc(-c2ccccc2)c1 + hydrogen atom ([H]) | 100.4 |
| C-C | isopropyl radical (C[CH]C) + NCc1c[c]cc(-c2ccccc2)c1 | 100.7 |
| C-H | [CH2]C(C)c1cc(CN)cc(-c2ccccc2)c1 + hydrogen atom ([H]) | 101.5 |
| C-H | CC(C)c1[c]c(-c2ccccc2)cc(CN)c1 + hydrogen atom ([H]) | 112.1 |
| C-H | CC(C)c1[c]c(CN)cc(-c2ccccc2)c1 + hydrogen atom ([H]) | 112.1 |
| C-H | CC(C)c1cc(CN)cc(-c2[c]cccc2)c1 + hydrogen atom ([H]) | 112.5 |
| C-H | CC(C)c1cc(CN)cc(-c2c[c]ccc2)c1 + hydrogen atom ([H]) | 112.5 |
| C-H | CC(C)c1cc(CN)[c]c(-c2ccccc2)c1 + hydrogen atom ([H]) | 112.6 |
| C-H | CC(C)c1cc(CN)cc(-c2cc[c]cc2)c1 + hydrogen atom ([H]) | 112.9 |
| C-C | CC(C)c1c[c]cc(CN)c1 + phenyl radical ([c]1ccccc1) | 117.9 |

CN(C)C1CCNS1:

| bond | radicals formed | bond dissociation enthalpy (kcal/mol) |
| --- | --- | --- |
| C-N | C[N]C + [CH]1CCNS1 | 73.1 |
| C-N | methyl radical ([CH3]) + C[N]C1CCNS1 | 76.8 |
| N-H | CN(C)C1CC[N]S1 + hydrogen atom ([H]) | 79.3 |
| C-H | CN(C)[C]1CCNS1 + hydrogen atom ([H]) | 90.4 |
| C-H | [CH2]N(C)C1CCNS1 + hydrogen atom ([H]) | 93.0 |
| C-H | CN(C)C1C[CH]NS1 + hydrogen atom ([H]) | 93.9 |
| C-H | CN(C)C1[CH]CNS1 + hydrogen atom ([H]) | 97.4 |